Computed vibrations (isolated molecules, harmonic)

C[Si](C)(C)/C=C/Cc1ccc(F)cc1, C12H17FSi

Vibrational wavenumbers, cm⁻¹: 20, 27, 39, 74, 108, 150, 151, 161, 169, 174, 192, 193, 225, 287, 303, 310, 338, 420, 424, 431, 494, 579, 634, 645, 675, 694, 698, 713, 716, 731, 770, 786, 811, 830, 846, 861, 862, 867, 902, 956, 957, 975, 987, 1024, 1036, 1110, 1176, 1198, 1226, 1233, 1264, 1286, 1286, 1294, 1319, 1335, 1339, 1371, 1448, 1458, 1460, 1462, 1470, 1470, 1478, 1480, 1554, 1644, 1658, 1662, 3023, 3027, 3027, 3027, 3058, 3101, 3108, 3108, 3110, 3111, 3114, 3115, 3123, 3180, 3181, 3215, 3215
Zero-point energy: 159.8 kcal/mol
Entropy at 298.15 K (vibrations below 60 cm^-1 counted as 60): 540.4 J/(mol K)
Rotational constants (GHz): 1.092, 0.257, 0.242

C[Si](C)(C)/C=C\Cc1ccc(F)cc1, C12H17FSi

Vibrational wavenumbers, cm⁻¹: 17, 34, 44, 92, 111, 145, 152, 163, 170, 176, 205, 220, 226, 239, 314, 358, 397, 424, 424, 469, 514, 545, 610, 644, 676, 678, 697, 700, 706, 719, 773, 780, 801, 831, 843, 861, 864, 866, 880, 937, 956, 979, 1018, 1035, 1038, 1111, 1177, 1188, 1222, 1258, 1264, 1288, 1289, 1296, 1304, 1320, 1346, 1398, 1448, 1457, 1460, 1460, 1468, 1471, 1477, 1484, 1551, 1642, 1651, 1659, 3025, 3027, 3028, 3036, 3080, 3100, 3106, 3109, 3111, 3113, 3113, 3115, 3128, 3179, 3187, 3214, 3215
Zero-point energy: 160.0 kcal/mol
Entropy at 298.15 K (vibrations below 60 cm^-1 counted as 60): 534.9 J/(mol K)
Rotational constants (GHz): 1.456, 0.247, 0.233

COC/C=C/OCF, C5H9FO2

Vibrational wavenumbers, cm⁻¹: 49, 78, 111, 144, 219, 226, 258, 375, 392, 504, 536, 666, 829, 946, 957, 973, 1043, 1048, 1114, 1160, 1184, 1187, 1216, 1239, 1297, 1316, 1330, 1375, 1405, 1456, 1477, 1496, 1500, 1519, 1531, 1711, 2989, 2998, 3064, 3066, 3094, 3144, 3160, 3196, 3204
Zero-point energy: 88.3 kcal/mol
Entropy at 298.15 K (vibrations below 60 cm^-1 counted as 60): 393.2 J/(mol K)
Rotational constants (GHz): 4.042, 0.936, 0.873

COC/C=C\OCF, C5H9FO2

Vibrational wavenumbers, cm⁻¹: 22, 36, 99, 126, 192, 207, 306, 365, 404, 529, 570, 697, 765, 934, 942, 961, 1000, 1045, 1110, 1156, 1182, 1187, 1208, 1227, 1266, 1325, 1328, 1382, 1432, 1459, 1478, 1497, 1505, 1518, 1539, 1729, 3003, 3032, 3056, 3064, 3102, 3142, 3160, 3166, 3201
Zero-point energy: 88.1 kcal/mol
Entropy at 298.15 K (vibrations below 60 cm^-1 counted as 60): 397.3 J/(mol K)
Rotational constants (GHz): 3.685, 1.038, 0.896

CN(C)c1cc(CS(C)(=O)=O)nn1C, C8H15N3O2S

Vibrational wavenumbers, cm⁻¹: 23, 46, 59, 79, 144, 157, 166, 175, 194, 226, 239, 254, 272, 282, 303, 347, 358, 391, 434, 464, 515, 544, 604, 658, 706, 712, 728, 786, 810, 816, 906, 971, 972, 987, 1027, 1069, 1075, 1124, 1134, 1155, 1163, 1181, 1187, 1192, 1246, 1274, 1314, 1333, 1352, 1373, 1435, 1438, 1446, 1456, 1459, 1461, 1466, 1490, 1499, 1501, 1505, 1509, 1514, 1527, 1541, 1599, 2984, 2988, 3050, 3064, 3070, 3094, 3095, 3130, 3141, 3142, 3144, 3167, 3171, 3178, 3279
Zero-point energy: 150.2 kcal/mol
Entropy at 298.15 K (vibrations below 60 cm^-1 counted as 60): 517.2 J/(mol K)
Rotational constants (GHz): 1.236, 0.336, 0.303

CC(=O)OCC[C@H]([SiH3])Cl, C5H11ClO2Si

Vibrational wavenumbers, cm⁻¹: 32, 40, 49, 80, 142, 148, 163, 186, 258, 318, 366, 429, 496, 550, 612, 634, 656, 695, 804, 833, 906, 922, 940, 960, 961, 1012, 1071, 1074, 1083, 1121, 1185, 1216, 1271, 1303, 1331, 1392, 1406, 1426, 1473, 1480, 1488, 1496, 1799, 2246, 2268, 2279, 3041, 3067, 3081, 3090, 3098, 3142, 3154, 3183
Zero-point energy: 96.4 kcal/mol
Entropy at 298.15 K (vibrations below 60 cm^-1 counted as 60): 455.4 J/(mol K)
Rotational constants (GHz): 1.855, 0.566, 0.509